Computed reaction energies (gas phase, 298.15 K, machine-learned potential, ±3 kJ/mol):

| reaction | reaction enthalpy (kJ/mol) |
| --- | --- |
| CC(=O)OCNC(=O)CS + water, O ⇌ CC(=O)OCN + O=C(O)CS | 28.2 |
| CC(=O)OCNC(=O)CS + methane, C ⇌ CC(=O)OCNC=O + CCS | 34.9 |
| CC(=O)OCNC(=O)CS + water, O ⇌ acetic acid, CC(=O)O + O=C(CS)NCO | 9.0 |
| CC(=O)OCNC(=O)CS + chlorine, ClCl ⇌ CC(=O)OC(Cl)NC(=O)CS + hydrogen chloride, Cl | -111.4 |